A distorted molecule, calculated positions (Å) and forces (eV/Å, ±0.009). Atoms in the order of the SMILES, hydrogens last

# C=CCC(=O)/C=C\P(C)C

Energy above the relaxed shape: 0.482 eV

Positions:
C1 -1.553 -1.369 3.473
C2 -2.036 -0.645 2.468
C3 -1.460 0.720 2.195
C4 -0.726 0.746 0.785
O5 -1.244 1.283 -0.158
C6 0.565 -0.023 0.747
C7 1.359 0.072 -0.324
P8 1.024 1.001 -1.872
C9 -0.210 -0.018 -2.690
C10 2.557 0.405 -2.800
H11 -2.057 -2.357 3.616
H12 -0.811 -1.101 4.133
H13 -2.754 -0.967 1.758
H14 -2.209 1.488 2.139
H15 -0.719 1.021 2.934
H16 0.901 -0.493 1.643
H17 2.289 -0.362 -0.279
H18 -1.212 0.219 -2.255
H19 0.017 -1.082 -2.698
H20 -0.258 0.304 -3.720
H21 2.589 -0.688 -2.828
H22 2.474 0.790 -3.839
H23 3.423 0.858 -2.376

Forces:
C1 -3.018 -2.601 -1.389
C2 1.741 1.619 0.469
C3 0.995 0.146 -1.453
C4 -0.394 -1.366 2.262
O5 0.095 0.354 -0.726
C6 -0.876 1.273 -0.563
C7 -1.856 1.012 -0.717
P8 1.224 0.065 0.291
C9 -1.335 -0.013 0.024
C10 -1.637 0.212 -0.784
H11 0.812 0.777 0.120
H12 1.435 0.821 1.208
H13 -0.714 -0.550 -0.190
H14 -0.460 0.260 -0.022
H15 -0.046 -0.203 0.244
H16 0.021 -0.359 0.464
H17 2.170 -1.020 0.137
H18 0.868 -0.501 -0.247
H19 -0.124 -0.045 0.235
H20 0.060 0.158 -0.424
H21 0.264 0.188 0.053
H22 0.033 -0.307 0.571
H23 0.742 0.078 0.438